Conformers, calculated (isolated molecules, atoms numbered as in the SMILES, hydrogens last, ±0.4 kJ/mol):

NC/C=C\C=C\C=O

| conformer | shape | energy above the lowest (kJ/mol) |
| --- | --- | --- |
| 1 | H9-N1-C2-C3 -68°; N1-C2-C3-C4 125°; C3-C4-C5-C6 180°; C5-C6-C7-O8 -179° | 0.0 |
| 2 | H9-N1-C2-C3 63°; N1-C2-C3-C4 29°; C3-C4-C5-C6 179°; C5-C6-C7-O8 -180° | 4.6 |
| 3 | H9-N1-C2-C3 175°; N1-C2-C3-C4 119°; C3-C4-C5-C6 179°; C5-C6-C7-O8 180° | 5.8 |
| 4 | H9-N1-C2-C3 68°; N1-C2-C3-C4 -125°; C3-C4-C5-C6 -179°; C5-C6-C7-O8 0° | 6.6 |
| 5 | H9-N1-C2-C3 -61°; N1-C2-C3-C4 1°; C3-C4-C5-C6 -180°; C5-C6-C7-O8 180° | 12.6 |

CC[C@@H](CO)[Si](C)(C)C

| conformer | shape | energy above the lowest (kJ/mol) |
| --- | --- | --- |
| 1 | C1-C2-C3-C4 66°; C2-C3-C4-O5 69°; C3-C4-O5-H18 -176°; C2-C3-Si6-C7 -42° | 0.0 |
| 2 | C1-C2-C3-C4 -64°; C2-C3-C4-O5 -56°; C3-C4-O5-H18 -57°; C2-C3-Si6-C7 -87° | 4.2 |
| 3 | C1-C2-C3-C4 53°; C2-C3-C4-O5 52°; C3-C4-O5-H18 58°; C2-C3-Si6-C7 46° | 5.0 |
| 4 | C1-C2-C3-C4 -56°; C2-C3-C4-O5 85°; C3-C4-O5-H18 -179°; C2-C3-Si6-C7 -54° | 7.9 |
| 5 | C1-C2-C3-C4 61°; C2-C3-C4-O5 -78°; C3-C4-O5-H18 -176°; C2-C3-Si6-C7 50° | 7.9 |

CCO/N=C/c1nc(F)[nH]c1SC

| conformer | shape | energy above the lowest (kJ/mol) |
| --- | --- | --- |
| 1 | C1-C2-O3-N4 -179°; C2-O3-N4-C5 -179°; N4-C5-C6-N7 -166°; N10-C11-S12-C13 111° | 0.0 |
| 2 | C1-C2-O3-N4 74°; C2-O3-N4-C5 -178°; N4-C5-C6-N7 -167°; N10-C11-S12-C13 111° | 0.0 |
| 3 | C1-C2-O3-N4 -73°; C2-O3-N4-C5 177°; N4-C5-C6-N7 3°; N10-C11-S12-C13 -91° | 6.3 |

CCO/N=C\c1nc(F)[nH]c1SC

| conformer | shape | energy above the lowest (kJ/mol) |
| --- | --- | --- |
| 1 | C1-C2-O3-N4 75°; C2-O3-N4-C5 -175°; N4-C5-C6-N7 -143°; N10-C11-S12-C13 87° | 0.0 |
| 2 | C1-C2-O3-N4 176°; C2-O3-N4-C5 -179°; N4-C5-C6-N7 151°; N10-C11-S12-C13 128° | 0.3 |
| 3 | C1-C2-O3-N4 -76°; C2-O3-N4-C5 -178°; N4-C5-C6-N7 151°; N10-C11-S12-C13 126° | 0.4 |
| 4 | C1-C2-O3-N4 73°; C2-O3-N4-C5 -174°; N4-C5-C6-N7 152°; N10-C11-S12-C13 127° | 0.6 |
| 5 | C1-C2-O3-N4 180°; C2-O3-N4-C5 180°; N4-C5-C6-N7 7°; N10-C11-S12-C13 -94° | 5.1 |

CC(=O)N[C@@H](C)Oc1nc(CN)ns1

| conformer | shape | energy above the lowest (kJ/mol) |
| --- | --- | --- |
| 1 | C1-C2-N4-C5 173°; C2-N4-C5-C6 158°; N4-C5-O7-C8 153°; C5-O7-C8-N9 5°; N9-C10-C11-N12 -60° | 0.0 |
| 2 | C1-C2-N4-C5 170°; C2-N4-C5-C6 147°; N4-C5-O7-C8 -53°; C5-O7-C8-N9 -1°; N9-C10-C11-N12 70°; hydrogen bond N4-H···N9 2.27 Å | 1.9 |
| 3 | C1-C2-N4-C5 -168°; C2-N4-C5-C6 -50°; N4-C5-O7-C8 66°; C5-O7-C8-N9 0°; N9-C10-C11-N12 63° | 2.6 |
| 4 | C1-C2-N4-C5 -15°; C2-N4-C5-C6 168°; N4-C5-O7-C8 157°; C5-O7-C8-N9 0°; N9-C10-C11-N12 59° | 4.5 |
| 5 | C1-C2-N4-C5 171°; C2-N4-C5-C6 157°; N4-C5-O7-C8 157°; C5-O7-C8-N9 1°; N9-C10-C11-N12 48° | 4.8 |

CS[C@@H]1[C@@H](C(N)=O)CCN[C@H]1P(C)C

| conformer | shape | energy above the lowest (kJ/mol) |
| --- | --- | --- |
| 1 | C1-S2-C3-C4 -132°; C3-C4-C5-N6 -131°; C4-C5-N6-H20 23°; N10-C11-P12-C13 44°; S2 on C3 equatorial; C5 on C4 equatorial; P12 on C11 equatorial | 0.0 |
| 2 | C1-S2-C3-C4 -125°; C3-C4-C5-N6 -135°; C4-C5-N6-H20 22°; N10-C11-P12-C13 -51°; S2 on C3 equatorial; C5 on C4 equatorial; P12 on C11 equatorial | 4.2 |
| 3 | C1-S2-C3-C4 -159°; C3-C4-C5-N6 145°; C4-C5-N6-H20 -21°; N10-C11-P12-C13 -71°; S2 on C3 axial; C5 on C4 axial; P12 on C11 axial | 5.7 |